Bonds broken and formed (computed, isolated molecules, 298.15 K, bond dissociation enthalpies in kJ/mol, ±2 kJ/mol)

O=CC1CCC(=O)O1 + chlorine (ClCl) → hydrogen chloride (Cl) + O=CC1CC(Cl)C(=O)O1; broken H-C in O=CC1CCC(=O)O1 397.7, Cl-Cl in chlorine (ClCl) 242.0; formed H-Cl in hydrogen chloride (Cl) 431.1, C-Cl in O=CC1CC(Cl)C(=O)O1 314.9; ΔH 639.7 - 746.0 = -106.3 kJ/mol

C=CCC(=O)CC(=O)O + hydrogen ([H][H]) → C=CCC(=O)CC=O + water (O); broken C-O in C=CCC(=O)CC(=O)O 456.2, H-H in hydrogen ([H][H]) 435.4; formed C-H in C=CCC(=O)CC=O 371.7, O-H in water (O) 496.4; ΔH 891.6 - 868.1 = 23.5 kJ/mol

N#CC(=O)CC(=O)O + hydrogen ([H][H]) → hydrogen cyanide (C#N) + O=CCC(=O)O; broken C-C in N#CC(=O)CC(=O)O 436.9, H-H in hydrogen ([H][H]) 435.4; formed C-H in hydrogen cyanide (C#N) 528.3, C-H in O=CCC(=O)O 377.2; ΔH 872.3 - 905.5 = -33.2 kJ/mol

C=C(C)C(=O)CCC=O + hydrogen sulfide (S) → O=CS + C=C(C)C(=O)CC; broken C-C in C=C(C)C(=O)CCC=O 355.4, S-H in hydrogen sulfide (S) 380.5; formed C-S in O=CS 309.2, C-H in C=C(C)C(=O)CC 425.6; ΔH 735.9 - 734.8 = 1.1 kJ/mol

C=CC(=O)CCC=O + hydrogen sulfide (S) → C=CC(=O)CCC(=O)S + hydrogen ([H][H]); broken C-H in C=CC(=O)CCC=O 377.2, S-H in hydrogen sulfide (S) 380.5; formed C-S in C=CC(=O)CCC(=O)S 314.5, H-H in hydrogen ([H][H]) 435.4; ΔH 757.7 - 749.9 = 7.8 kJ/mol

CC#CC(=O)CCC=O + ammonia (N) → NCC=O + CC#CC(C)=O; broken C-C in CC#CC(=O)CCC=O 327.0, N-H in ammonia (N) 448.6; formed C-N in NCC=O 331.9, C-H in CC#CC(C)=O 402.0; ΔH 775.6 - 733.9 = 41.7 kJ/mol

CC(=O)CCC(=O)F + bromine (BrBr) → bromomethane (CBr) + O=C(F)CCC(=O)Br; broken C-C in CC(=O)CCC(=O)F 362.1, Br-Br in bromine (BrBr) 192.5; formed C-Br in bromomethane (CBr) 293.5, C-Br in O=C(F)CCC(=O)Br 291.6; ΔH 554.6 - 585.1 = -30.5 kJ/mol